# Bonds broken and formed, calculated (isolated molecules, 298.15 K, bond dissociation enthalpies in kJ/mol, machine-learned potential, ±2 kJ/mol)

O=[N+]([O-])c1cnc(C2CC2)nc1 + hydrogen sulfide, S -> O=[N+]([O-])c1cnc(C2CC2)nc1S + hydrogen, [H][H]: ΔH 37 kJ/mol
  broken: C-H in O=[N+]([O-])c1cnc(C2CC2)nc1 453, S-H in hydrogen sulfide, S 380
  formed: C-S in O=[N+]([O-])c1cnc(C2CC2)nc1S 361, H-H in hydrogen, [H][H] 435

O=[N+]([O-])c1cnc(S)nc1 + hydrogen chloride, Cl -> O=[N+]([O-])c1cnc(Cl)nc1 + hydrogen sulfide, S: ΔH 31 kJ/mol
  broken: C-S in O=[N+]([O-])c1cnc(S)nc1 372, Cl-H in hydrogen chloride, Cl 431
  formed: C-Cl in O=[N+]([O-])c1cnc(Cl)nc1 392, S-H in hydrogen sulfide, S 380

O=[N+]([O-])c1cncnc1 + hydrogen chloride, Cl -> Clc1cncnc1 + O=[NH+][O-]: ΔH 28 kJ/mol
  broken: C-N in O=[N+]([O-])c1cncnc1 295, Cl-H in hydrogen chloride, Cl 431
  formed: C-Cl in Clc1cncnc1 404, N-H in O=[NH+][O-] 294